# Conformers (calculated, gas phase, atoms numbered as in the SMILES, hydrogens last, from a machine-learned potential, ±0.1 kcal/mol)

## NCC(=O)C(=O)CCCl

conformer	shape	ΔE (kcal/mol)
1	H10-N1-C2-C3 61°; N1-C2-C3-O4 2°; C2-C3-C5-O6 4°; C3-C5-C7-C8 -178°; C5-C7-C8-Cl9 -179°	0.00
2	H10-N1-C2-C3 57°; N1-C2-C3-O4 0°; C2-C3-C5-O6 -6°; C3-C5-C7-C8 -162°; C5-C7-C8-Cl9 71°	0.08
3	H10-N1-C2-C3 -59°; N1-C2-C3-O4 2°; C2-C3-C5-O6 -27°; C3-C5-C7-C8 -47°; C5-C7-C8-Cl9 -50°	0.09
4	H10-N1-C2-C3 58°; N1-C2-C3-O4 -1°; C2-C3-C5-O6 18°; C3-C5-C7-C8 117°; C5-C7-C8-Cl9 -62°	0.46
5	H10-N1-C2-C3 157°; N1-C2-C3-O4 -13°; C2-C3-C5-O6 0°; C3-C5-C7-C8 -165°; C5-C7-C8-Cl9 72°	0.61

17
NCC(=O)C(=O)CCCl conformer 1, 0.00 kcal/mol
N -1.962 -2.265 -1.704
C -0.772 -1.469 -1.517
C -0.759 -0.612 -0.269
O -1.650 -0.601 0.548
C 0.474 0.279 -0.058
O 1.330 0.322 -0.914
C 0.535 1.057 1.228
C 1.775 1.918 1.287
Cl 1.831 2.811 2.830
H -2.770 -1.662 -1.788
H -2.131 -2.831 -0.882
H -0.611 -0.817 -2.376
H 0.111 -2.110 -1.482
H 0.501 0.351 2.060
H -0.373 1.655 1.319
H 1.790 2.652 0.489
H 2.679 1.321 1.227

17
NCC(=O)C(=O)CCCl conformer 2, 0.08 kcal/mol
N 1.419 1.731 2.568
C 0.421 1.513 1.546
C 0.515 0.184 0.828
O 1.349 -0.656 1.076
C -0.530 -0.084 -0.263
O -1.434 0.701 -0.425
C -0.383 -1.365 -1.047
C -1.153 -1.330 -2.345
Cl -0.365 -0.224 -3.506
H 2.344 1.649 2.169
H 1.359 1.004 3.268
H -0.581 1.594 1.970
H 0.472 2.301 0.792
H 0.672 -1.579 -1.209
H -0.764 -2.171 -0.412
H -1.179 -2.308 -2.814
H -2.162 -0.960 -2.198

17
NCC(=O)C(=O)CCCl conformer 3, 0.09 kcal/mol
N 0.712 2.314 -1.893
C 1.144 1.402 -0.859
C 0.295 0.163 -0.692
O -0.670 -0.094 -1.378
C 0.734 -0.832 0.387
O 1.900 -0.881 0.701
C -0.314 -1.754 0.965
C -1.592 -1.037 1.360
Cl -1.215 0.395 2.369
H 0.696 1.839 -2.786
H -0.241 2.604 -1.720
H 2.170 1.077 -1.039
H 1.170 1.911 0.108
H 0.139 -2.252 1.819
H -0.563 -2.504 0.210
H -2.132 -0.672 0.494
H -2.233 -1.679 1.954

17
NCC(=O)C(=O)CCCl conformer 4, 0.46 kcal/mol
N 2.785 -1.111 1.286
C 1.753 -0.112 1.126
C 0.914 -0.247 -0.125
O 1.086 -1.103 -0.962
C -0.194 0.795 -0.321
O -0.153 1.832 0.301
C -1.307 0.473 -1.292
C -2.622 0.408 -0.542
Cl -2.571 -0.904 0.676
H 3.405 -1.094 0.487
H 2.372 -2.034 1.290
H 1.072 -0.133 1.980
H 2.186 0.889 1.132
H -1.361 1.284 -2.021
H -1.103 -0.460 -1.809
H -3.452 0.189 -1.206
H -2.810 1.329 -0.000

## NCC(=O)C(=O)CCc1ccccc1

conformer	shape	ΔE (kcal/mol)
1	H15-N1-C2-C3 62°; N1-C2-C3-O4 15°; C2-C3-C5-O6 -21°; C3-C5-C7-C8 -91°; C5-C7-C8-C9 56°	0.00
2	H15-N1-C2-C3 65°; N1-C2-C3-O4 8°; C2-C3-C5-O6 -39°; C3-C5-C7-C8 -40°; C5-C7-C8-C9 -39°	0.48
3	H15-N1-C2-C3 57°; N1-C2-C3-O4 1°; C2-C3-C5-O6 -2°; C3-C5-C7-C8 -163°; C5-C7-C8-C9 72°	0.65
4	H15-N1-C2-C3 58°; N1-C2-C3-O4 0°; C2-C3-C5-O6 0°; C3-C5-C7-C8 -180°; C5-C7-C8-C9 -180°	0.88
5	H15-N1-C2-C3 -35°; N1-C2-C3-O4 13°; C2-C3-C5-O6 0°; C3-C5-C7-C8 164°; C5-C7-C8-C9 -73°	1.20

## NCC(=O)C(=O)Cc1ccc(N)cc1

conformer	shape	ΔE (kcal/mol)
1	H15-N1-C2-C3 -63°; N1-C2-C3-O4 0°; C2-C3-C5-O6 -21°; C3-C5-C7-C8 -73°; C5-C7-C8-C9 -76°	0.00
2	H15-N1-C2-C3 -51°; N1-C2-C3-O4 2°; C2-C3-C5-O6 20°; C3-C5-C7-C8 76°; C5-C7-C8-C9 -101°	0.01
3	H15-N1-C2-C3 -57°; N1-C2-C3-O4 3°; C2-C3-C5-O6 -22°; C3-C5-C7-C8 -72°; C5-C7-C8-C9 -79°	0.02
4	H15-N1-C2-C3 -57°; N1-C2-C3-O4 1°; C2-C3-C5-O6 -13°; C3-C5-C7-C8 -77°; C5-C7-C8-C9 101°	0.04
5	H15-N1-C2-C3 34°; N1-C2-C3-O4 -12°; C2-C3-C5-O6 -12°; C3-C5-C7-C8 -79°; C5-C7-C8-C9 100°	0.73

## NCCC(=O)C(=O)CBr

conformer	shape	ΔE (kcal/mol)
1	H10-N1-C2-C3 -75°; N1-C2-C3-C4 67°; C2-C3-C4-O5 3°; C3-C4-C6-O7 -23°; C4-C6-C8-Br9 -73°	0.00
2	H10-N1-C2-C3 175°; N1-C2-C3-C4 -50°; C2-C3-C4-O5 -91°; C3-C4-C6-O7 31°; C4-C6-C8-Br9 180°	0.19
3	H10-N1-C2-C3 -69°; N1-C2-C3-C4 -41°; C2-C3-C4-O5 132°; C3-C4-C6-O7 -31°; C4-C6-C8-Br9 179°	0.31
4	H10-N1-C2-C3 -61°; N1-C2-C3-C4 66°; C2-C3-C4-O5 3°; C3-C4-C6-O7 -23°; C4-C6-C8-Br9 -73°	0.61
5	H10-N1-C2-C3 -68°; N1-C2-C3-C4 -177°; C2-C3-C4-O5 3°; C3-C4-C6-O7 -20°; C4-C6-C8-Br9 -76°	1.34

17
NCCC(=O)C(=O)CBr conformer 1, 0.00 kcal/mol
N 0.355 -1.627 -1.932
C 1.409 -0.739 -1.451
C 0.798 0.466 -0.762
C 0.082 0.107 0.506
O 0.032 -1.006 0.981
C -0.580 1.261 1.274
O -0.196 2.396 1.125
C -1.685 0.882 2.222
Br -3.215 0.426 1.114
H -0.048 -2.127 -1.150
H 0.741 -2.322 -2.555
H 2.112 -1.225 -0.766
H 1.978 -0.389 -2.311
H 1.547 1.221 -0.512
H 0.077 0.958 -1.419
H -1.444 -0.006 2.795
H -1.963 1.725 2.842

17
NCCC(=O)C(=O)CBr conformer 2, 0.19 kcal/mol
N 1.515 -0.727 0.172
C 1.626 0.594 0.793
C 0.231 1.082 1.183
C -0.657 0.928 -0.021
O -0.834 1.793 -0.849
C -1.337 -0.436 -0.197
O -1.633 -1.098 0.765
C -1.603 -0.802 -1.634
Br -2.451 -2.513 -1.817
H 2.412 -1.035 -0.175
H 1.205 -1.415 0.847
H 2.039 1.275 0.050
H 2.278 0.621 1.670
H 0.261 2.130 1.472
H -0.164 0.483 2.002
H -2.233 -0.049 -2.097
H -0.654 -0.833 -2.165

17
NCCC(=O)C(=O)CBr conformer 3, 0.31 kcal/mol
N 0.787 -1.226 -1.022
C 1.610 -0.713 0.076
C 0.738 -0.613 1.323
C -0.625 -0.079 0.964
O -1.666 -0.576 1.327
C -0.665 1.197 0.117
O 0.210 2.020 0.220
C -1.878 1.306 -0.769
Br -1.906 2.931 -1.789
H 0.536 -2.193 -0.859
H 1.293 -1.195 -1.896
H 1.955 0.279 -0.206
H 2.490 -1.323 0.295
H 1.201 0.048 2.057
H 0.580 -1.586 1.786
H -1.881 0.467 -1.460
H -2.779 1.258 -0.164

17
NCCC(=O)C(=O)CBr conformer 4, 0.61 kcal/mol
N 2.244 -0.169 -1.496
C 2.163 -0.435 -0.068
C 0.986 0.205 0.659
C -0.341 -0.343 0.222
O -0.488 -1.238 -0.580
C -1.588 0.247 0.897
O -1.507 0.779 1.978
C -2.885 0.089 0.153
Br -2.809 1.336 -1.336
H 1.420 -0.522 -1.964
H 2.294 0.825 -1.674
H 3.086 -0.091 0.397
H 2.123 -1.515 0.069
H 0.964 1.288 0.503
H 1.053 0.072 1.742
H -2.991 -0.899 -0.279
H -3.722 0.371 0.779